Isomers (computed, gas phase, 298.15 K, ±0.01 eV)

C4H4F3NO:

isomer: relative enthalpy (eV)
O=C1N[C@H](F)[C@H]1C(F)F: 0.000
O=C1N[C@H](F)[C@@H]1C(F)F: 0.075

C9H10OS2:

C=CO[C@H](/C=C\S)c1cccs1: 0.000
C=CO[C@H](/C=C/S)c1cccs1: 0.004

C11H11FO:

C/C=C/[C@H](C=O)c1ccc(F)cc1: 0.000
C/C=C\[C@H](C=O)c1ccc(F)cc1: 0.058

C13H17N5O4S:

CCC(=O)N[C@H]1C[C@H](/C=N/O)SC[C@H]1C(=O)Oc1ccnnn1: 0.000
CCC(=O)N[C@H]1C[C@H](/C=N\O)SC[C@@H]1C(=O)Oc1ccnnn1: 0.007
CCC(=O)N[C@H]1C[C@H](/C=N/O)SC[C@@H]1C(=O)Oc1ccnnn1: 0.059
CCC(=O)N[C@H]1C[C@H](/C=N\O)SC[C@H]1C(=O)Oc1ccnnn1: 0.091